Electron affinities of radicals (calculated, isolated molecules, 298.15 K, machine-learned potential, ±0.6 kcal/mol)

radical: anion; electron affinity (kcal/mol)
CC(C)C([NH])c1cn(C(=O)N(C(=O)O)C(C)C)c(Cl)n1: CC(C)C([NH-])c1cn(C(=O)N(C(=O)O)C(C)C)c(Cl)n1; 32.8
[CH2]C(=O)Oc1ccc2ccccc2n1: [CH2-]C(=O)Oc1ccc2ccccc2n1; 55.6
[CH2]C(=O)Oc1cccc(C(=O)OC[N+](=O)[O-])c1: [CH2-]C(=O)Oc1cccc(C(=O)OC[N+](=O)[O-])c1; 58.3
[NH]C(=O)c1ccoc1: [NH-]C(=O)c1ccoc1; 69.2
[NH]C(=O)C=CCc1ccccc1: [NH-]C(=O)C=CCc1ccccc1; 70.0
CC(C)C(N)c1cn(C(=O)N(C([O])=O)C(C)C)c(Cl)n1: CC(C)C(N)c1cn(C(=O)N(C(=O)[O-])C(C)C)c(Cl)n1; 103.0